Calculated positions (Å), a relaxed molecule. Atoms in no particular order

atom,x (Å),y (Å),z (Å)
H1,-4.16,-2.68,0.21
H2,1.54,-1.43,0.66
C3,0.74,2.51,-0.69
C4,0.79,0.99,-0.70
H5,-2.25,-3.42,-1.18
H6,2.36,3.27,0.59
H7,-0.08,0.53,-1.17
C8,-3.16,-2.31,0.41
H9,-3.76,-1.09,2.07
C10,-2.09,-2.73,-0.37
H11,0.76,3.76,1.12
H12,-1.49,-0.24,2.51
H13,-0.30,2.82,-0.75
C14,-2.94,-1.42,1.46
F15,0.99,-0.95,-2.75
C16,-0.57,-1.36,0.93
H17,1.04,-0.88,2.26
C18,1.80,0.10,-2.64
C19,1.24,1.68,1.48
C20,0.81,-0.82,1.19
F21,2.98,-0.23,-3.15
C22,-0.81,-2.26,-0.11
H23,1.43,1.65,2.55
C24,-1.66,-0.94,1.71
O25,1.98,0.49,-1.38
H26,1.27,2.93,-1.54
C27,0.94,0.61,0.75
F28,1.27,1.07,-3.41
C29,1.32,2.94,0.67
H30,0.02,-2.58,-0.73

Bonds of each atom but hydrogen, with their lengths:
C3: C4 1.52, H13 1.09, H26 1.09, C29 1.54
C4: C3 1.52, H7 1.09, O25 1.46, C27 1.51
C8: H1 1.08, C10 1.39, C14 1.39
C10: H5 1.08, C8 1.39, C22 1.39
C14: C8 1.39, H9 1.07, C24 1.39
F15: C18 1.33
C16: C20 1.50, C22 1.40, C24 1.40
C18: F15 1.33, F21 1.33, O25 1.33, F28 1.35
C19: H23 1.09, C27 1.33, C29 1.50
C20: H2 1.09, C16 1.50, H17 1.10, C27 1.50
F21: C18 1.33
C22: C10 1.39, C16 1.40, H30 1.08
C24: H12 1.08, C14 1.39, C16 1.40
O25: C4 1.46, C18 1.33
C27: C4 1.51, C19 1.33, C20 1.50
F28: C18 1.35
C29: C3 1.54, H6 1.09, H11 1.09, C19 1.50

Double bond: C19=C27
Aromatic bonds: C8:C10, C8:C14, C10:C22, C14:C24, C16:C22, C16:C24

SMILES: FC(F)(F)O[C@@H]1CCC=C1Cc1ccccc1

Atoms in the order of the SMILES: F21, C18, F15, F28, O25, C4, C3, C29, C19, C27, C20, C16, C22, C10, C8, C14, C24